# Enthalpies of isomers of C4H5FO3 (computed, gas phase, 298.15 K, from a machine-learned potential, ±1.5 kJ/mol)

isomer: relative enthalpy (kJ/mol)
O=C1O[C@H](F)C[C@H]1O: 0
O=C(O)C(=O)CCF: 13
O=C(F)C(=O)CCO: 46
O=C(O)CO/C=C\F: 114